Computed electron affinities of radicals (gas phase, 298.15 K, ±0.02 eV):

radical,anion,electron affinity (eV)
CCC([CH]C(C)=O)(OC)OC,CCC([CH-]C(C)=O)(OC)OC,2.153
[CH2]C(=O)CC(CC)(OC)OC,[CH2-]C(=O)CC(CC)(OC)OC,2.007
CCC(CCC[O])(OC)OC,CCC(CCC[O-])(OC)OC,2.028